Proton affinities of Cc1ncc(CSC2CCC3CSCC32)c(CN)c1O, computed (isolated molecules, 298.15 K, ±3 kJ/mol)

| ion formed | atom | proton affinity (kJ/mol) |
| --- | --- | --- |
| Cc1[nH+]cc(CSC2CCC3CSCC32)c(CN)c1O | N | 976.6 |
| Cc1ncc(CSC2CCC3CSCC32)c(C[NH3+])c1O | N | 966.6 |
| Cc1ncc(CSC2CCC3C[SH+]CC32)c(CN)c1O | S | 847.1 |